## Computed geometry of CN(c1ccnnc1)c1cc2c(c(C#N)n1)[C@@H](S)[C@@H]2SCCl, C14H12ClN5S2 (gas phase, Å, at the energy minimum)

34
C14H12ClN5S2
C 1.1936 -1.5076 -1.5245
H -3.8253 1.7789 -3.2395
C 1.9997 -2.3359 -2.3836
Cl -2.4731 1.8039 -5.1572
C 0.6253 -0.1049 4.2042
H 3.1766 -1.5974 1.7848
C -0.7202 -0.3813 -3.1746
N 1.5336 -1.4676 -0.2225
C -0.3260 0.0259 0.2581
C 0.9065 0.1950 2.8836
C 0.8219 -0.7254 0.6289
H -2.6133 0.0179 -2.0328
H 1.8977 -2.7872 2.0120
H 0.0989 0.7845 6.0935
N 1.2355 -0.7927 1.9483
H -3.2058 3.4090 -3.6011
C -0.6275 -0.0379 -1.0750
C 0.3359 0.9586 5.0532
H 1.1240 1.8889 1.5504
H -0.2267 0.2637 -3.8971
H 0.6133 -1.1213 4.5694
H 2.3995 -1.7586 3.3711
C 0.8866 1.5595 2.5527
H -2.0973 -1.0591 -4.9516
C 2.2378 -1.7958 2.2993
S -1.6707 2.2146 -2.2876
H -0.9124 0.5693 0.9827
C 0.1257 -0.7729 -1.9845
S -1.4964 -1.7836 -3.9989
N 2.6321 -2.9892 -3.0995
C -1.6079 0.4275 -2.1311
N 0.3121 2.2345 4.6789
N 0.5967 2.5291 3.4096
C -2.9506 2.3575 -3.5197

Rotational constants (GHz): 0.336, 0.127, 0.097